**Conformers of C1CC[C@H]2CNCNC[C@H]2C1 (computed, gas phase, atoms numbered as in the SMILES, hydrogens last, from a machine-learned potential, ±0.1 kcal/mol)**

conformer,shape,relative energy (kcal/mol)
1,C5 on C4 equatorial; C9 on C10 axial,0.00
2,C5 on C4 equatorial; C9 on C10 axial,0.63
3,C5 on C4 equatorial; C9 on C10 axial,0.98
4,C5 on C4 equatorial; C9 on C10 axial,1.02
5,differs in other angles,2.27